# Calculated conformers of C#Cc1cocc1OC(C)=O (isolated molecules, atoms numbered as in the SMILES, hydrogens last, from a machine-learned potential, ±0.004 eV)

| conformer | shape | energy above the lowest (eV) |
| --- | --- | --- |
| 1 | C6-C7-O8-C9 0°; C7-O8-C9-C10 180° | 0.000 |
| 2 | C6-C7-O8-C9 115°; C7-O8-C9-C10 174° | 0.070 |
| 3 | C6-C7-O8-C9 111°; C7-O8-C9-C10 -5° | 0.220 |